# Geometry and vibrations (calculated, isolated molecules, Å, at the energy minimum)

## CC(=O)OC(Cc1ccncc1)OC(C)=O, C11H13NO4

Vibrational wavenumbers, cm⁻¹: 26, 32, 39, 54, 59, 64, 92, 94, 127, 168, 225, 242, 281, 333, 355, 385, 434, 464, 511, 538, 593, 608, 615, 655, 678, 681, 758, 820, 851, 863, 890, 949, 959, 982, 1004, 1005, 1009, 1023, 1064, 1070, 1073, 1075, 1093, 1112, 1154, 1226, 1237, 1246, 1252, 1281, 1293, 1335, 1369, 1394, 1406, 1416, 1425, 1447, 1480, 1481, 1484, 1487, 1487, 1532, 1612, 1650, 1801, 1823, 3067, 3067, 3068, 3121, 3134, 3143, 3143, 3170, 3172, 3183, 3185, 3188, 3194
Zero-point energy: 144.5 kcal/mol
Entropy at 298.15 K (vibrations below 60 cm^-1 counted as 60): 545.7 J/(mol K)
Rotational constants (GHz): 0.760, 0.345, 0.271

29
CC(=O)OC(Cc1ccncc1)OC(C)=O C11H13NO4
C -4.27 0.80 -0.26
C -2.82 1.00 0.06
O -2.36 1.92 0.68
O -2.07 0.00 -0.45
C -0.70 0.02 -0.07
C 0.12 0.86 -1.03
C 1.54 0.98 -0.56
C 1.88 1.87 0.44
C 3.20 1.93 0.88
N 4.18 1.17 0.39
C 3.84 0.31 -0.58
C 2.55 0.18 -1.08
O -0.25 -1.31 -0.17
C -0.59 -2.12 0.88
C -0.06 -3.50 0.66
O -1.23 -1.74 1.82
H -4.83 1.68 0.03
H -4.40 0.58 -1.31
H -4.63 -0.06 0.31
H -0.62 0.37 0.95
H -0.35 1.84 -1.08
H 0.06 0.40 -2.02
H 1.13 2.52 0.88
H 3.48 2.62 1.66
H 4.65 -0.30 -0.97
H 2.35 -0.54 -1.86
H 1.02 -3.46 0.53
H -0.49 -3.92 -0.25
H -0.32 -4.12 1.51

## N#CC/C=N\C(=O)Cc1ccc(C(F)(F)F)cc1, C12H9F3N2O

Vibrational wavenumbers, cm⁻¹: 12, 18, 33, 41, 60, 80, 111, 150, 163, 168, 231, 265, 319, 325, 350, 400, 410, 415, 441, 483, 510, 535, 585, 596, 609, 645, 669, 721, 750, 774, 820, 839, 855, 859, 894, 953, 968, 979, 994, 998, 1039, 1068, 1091, 1106, 1137, 1180, 1206, 1211, 1222, 1235, 1256, 1303, 1316, 1336, 1351, 1360, 1426, 1449, 1453, 1481, 1558, 1630, 1667, 1731, 1767, 2300, 3059, 3079, 3118, 3131, 3145, 3184, 3185, 3204, 3222
Zero-point energy: 120.4 kcal/mol
Entropy at 298.15 K (vibrations below 60 cm^-1 counted as 60): 546.1 J/(mol K)
Rotational constants (GHz): 0.758, 0.274, 0.233

27
N#CC/C=N\C(=O)Cc1ccc(C(F)(F)F)cc1 C12H9F3N2O
N 1.92 -1.56 -2.11
C 2.06 -0.59 -1.51
C 2.26 0.61 -0.69
C 2.83 0.24 0.66
N 2.44 0.66 1.79
C 1.38 1.58 1.90
O 1.51 2.75 1.64
C 0.09 0.96 2.42
C -0.62 0.32 1.26
C -0.46 -1.04 0.98
C -1.04 -1.61 -0.14
C -1.79 -0.82 -1.00
C -2.40 -1.39 -2.24
F -3.69 -1.04 -2.36
F -1.78 -0.95 -3.35
F -2.35 -2.73 -2.26
C -1.96 0.54 -0.74
C -1.37 1.10 0.38
H 2.97 1.27 -1.20
H 1.32 1.15 -0.60
H 3.67 -0.45 0.65
H 0.32 0.23 3.19
H -0.51 1.77 2.85
H 0.13 -1.65 1.65
H -0.90 -2.66 -0.36
H -2.55 1.15 -1.41
H -1.50 2.16 0.59

## O=C(N[C@]12CCC[C@H]1CC[C@H]1CCC[C@H]12)C1CCCCC1, C19H31NO

Vibrational wavenumbers, cm⁻¹: 12, 32, 53, 70, 88, 133, 157, 160, 186, 191, 208, 232, 236, 255, 284, 299, 335, 361, 385, 406, 414, 427, 438, 443, 455, 468, 512, 542, 597, 622, 647, 692, 750, 763, 784, 789, 802, 820, 836, 857, 860, 871, 877, 897, 910, 910, 917, 933, 941, 946, 947, 971, 994, 1013, 1015, 1037, 1046, 1054, 1059, 1063, 1066, 1070, 1091, 1093, 1117, 1121, 1126, 1145, 1162, 1168, 1176, 1196, 1208, 1215, 1218, 1226, 1247, 1258, 1268, 1271, 1286, 1290, 1293, 1304, 1309, 1324, 1329, 1333, 1335, 1340, 1342, 1351, 1353, 1360, 1365, 1370, 1375, 1375, 1383, 1388, 1391, 1393, 1403, 1414, 1489, 1489, 1491, 1493, 1494, 1496, 1498, 1498, 1500, 1506, 1512, 1514, 1527, 1529, 1728, 2990, 3002, 3011, 3014, 3014, 3024, 3027, 3028, 3034, 3034, 3037, 3044, 3046, 3055, 3058, 3063, 3067, 3071, 3074, 3076, 3078, 3080, 3087, 3087, 3091, 3094, 3096, 3104, 3111, 3140, 3638
Zero-point energy: 300.2 kcal/mol
Entropy at 298.15 K (vibrations below 60 cm^-1 counted as 60): 581.0 J/(mol K)
Rotational constants (GHz): 0.542, 0.187, 0.163

52
O=C(N[C@]12CCC[C@H]1CC[C@H]1CCC[C@H]12)C1CCCCC1 C19H31NO
O -2.09 0.34 0.38
C -1.11 -0.18 0.88
N -0.08 -0.71 0.16
C 0.05 -0.63 -1.30
C -1.11 -1.39 -1.97
C -0.56 -2.79 -2.25
C 0.87 -2.50 -2.68
C 1.34 -1.44 -1.68
C 2.50 -0.56 -2.14
C 2.66 0.64 -1.22
C 1.41 1.54 -1.15
C 1.51 2.77 -2.05
C 1.20 2.24 -3.45
C 0.14 1.14 -3.22
C 0.15 0.85 -1.70
C -0.95 -0.27 2.39
C -0.80 1.14 2.97
C -0.72 1.11 4.49
C -1.94 0.41 5.09
C -2.08 -1.00 4.52
C -2.17 -0.97 3.00
H 0.70 -1.06 0.68
H -2.01 -1.36 -1.36
H -1.35 -0.91 -2.92
H -1.14 -3.33 -2.99
H -0.56 -3.38 -1.33
H 1.52 -3.38 -2.68
H 0.87 -2.08 -3.69
H 1.66 -1.96 -0.78
H 3.41 -1.16 -2.14
H 2.34 -0.24 -3.17
H 2.89 0.27 -0.21
H 3.53 1.24 -1.52
H 1.25 1.85 -0.12
H 0.74 3.49 -1.76
H 2.48 3.27 -1.99
H 0.86 3.01 -4.13
H 2.11 1.81 -3.89
H -0.84 1.47 -3.54
H 0.37 0.25 -3.81
H -0.72 1.34 -1.27
H -0.05 -0.85 2.64
H 0.09 1.62 2.54
H -1.66 1.73 2.65
H 0.18 0.58 4.80
H -0.64 2.13 4.87
H -2.84 0.99 4.85
H -1.86 0.38 6.17
H -2.97 -1.48 4.94
H -1.22 -1.60 4.83
H -3.06 -0.43 2.68
H -2.25 -1.99 2.61